Calculated positions (Å) and forces (eV/Å, ±0.009), a distorted molecule. Atoms in the order of the SMILES, hydrogens last

# C=C(C)c1nccc(-c2ccc(C)cc2)n1

Energy above the relaxed shape: 7.050 eV

Positions:
C1 0.488 -2.005 -4.501
C2 0.508 -1.153 -3.543
C3 1.015 0.165 -3.679
C4 -0.040 -1.532 -2.165
N5 -0.512 -2.864 -1.961
C6 -1.001 -3.133 -0.817
C7 -0.928 -2.290 0.314
C8 -0.318 -0.966 0.073
C9 -0.239 0.125 1.121
C10 0.324 1.320 0.739
C11 0.365 2.243 1.685
C12 -0.131 2.226 3.131
C13 0.049 3.108 4.218
C14 -0.647 0.820 3.283
C15 -0.810 -0.115 2.520
N16 -0.040 -0.710 -1.150
H17 0.190 -3.091 -4.315
H18 0.972 -1.525 -5.448
H19 0.231 0.960 -3.324
H20 1.186 0.497 -4.649
H21 1.719 0.439 -2.951
H22 -1.261 -4.036 -0.704
H23 -1.197 -2.652 1.182
H24 0.630 1.450 -0.110
H25 0.748 3.244 1.398
H26 -0.333 4.051 3.596
H27 -0.499 2.855 4.891
H28 1.139 3.276 4.232
H29 -0.925 0.625 4.385
H30 -1.070 -1.126 2.705

Forces:
C1 0.995 -2.475 -3.675
C2 -1.598 -0.083 4.466
C3 -2.713 3.862 1.801
C4 -0.825 -3.320 0.584
N5 1.700 3.031 -4.148
C6 2.029 6.030 2.387
C7 2.510 3.576 -4.877
C8 -3.183 -3.104 3.322
C9 -1.388 -2.884 0.350
C10 -4.098 -4.021 8.431
C11 -0.133 6.384 5.723
C12 0.231 -7.972 -7.533
C13 5.990 6.463 -10.440
C14 0.610 9.758 11.275
C15 1.722 -6.051 -11.224
N16 2.068 2.853 -2.975
H17 0.334 1.801 -0.797
H18 -1.109 -1.874 1.278
H19 0.635 -1.450 -0.575
H20 0.986 0.118 -1.686
H21 1.733 -0.049 0.556
H22 -2.455 -6.657 0.983
H23 -1.404 -1.483 4.353
H24 3.350 1.431 -9.102
H25 0.038 -0.532 0.077
H26 0.532 -0.896 2.293
H27 -5.623 -2.339 8.630
H28 -0.562 0.005 1.352
H29 0.197 0.270 -1.404
H30 -0.569 -0.395 0.571

Bond to hydrogen, length, relaxed length, force on H away from its neighbour:
C1–H17 1.141 1.078 -1.931
C1–H18 1.167 1.081 -2.268
C3–H19 1.172 1.089 -1.583
C3–H20 1.039 1.088 1.773
C3–H21 1.049 1.090 1.536
C6–H22 0.946 1.084 7.143
C7–H23 0.978 1.078 4.798
C10–H24 0.912 1.080 9.804
C11–H25 1.110 1.082 -0.487
C13–H26 1.193 1.090 -2.075
C13–H27 0.904 1.089 10.488
C13–H28 1.103 1.090 -0.537
C14–H29 1.153 1.082 -1.435
C15–H30 1.060 1.081 0.616